## Bond dissociation enthalpies (calculated, isolated molecules, 298.15 K, machine-learned potential, ±2 kJ/mol)

### N#CCC1CCC=CC1S

bond,radicals formed,bond dissociation enthalpy (kJ/mol)
C-C,[C]#N + [CH2]C1CCC=CC1S,511
C-C,[CH2]C#N + SC1[CH]CCC=C1,344
C-S,N#CCC1[CH]C=CCC1 + [SH],252
C-H,N#C[CH]C1CCC=CC1S + [H],393
C-H,N#CC[C]1CCC=CC1S + [H],406
C-H,N#CCC1[CH]CC=CC1S + [H],416
C-H,N#CCC1C[CH]C=CC1S + [H],350
C-H,N#CCC1CC[C]=CC1S + [H],460
C-H,N#CCC1CCC=[C]C1S + [H],465
C-H,N#CCC1CCC=C[C]1S + [H],341
S-H,N#CCC1CCC=CC1[S] + [H],364

### N#Cc1ccc(C2C=CCCC2CF)cc1

bond,radicals formed,bond dissociation enthalpy (kJ/mol)
C-C,[C]#N + FCC1CCC=CC1c1cc[c]cc1,562
C-C,N#Cc1cc[c]cc1 + FCC1[CH]C=CCC1,370
C-C,N#Cc1ccc(C2[CH]CCC=C2)cc1 + [CH2]F,385
C-F,[CH2]C1CCC=CC1c1ccc(C#N)cc1 + [F],474
C-H,N#Cc1[c]cc(C2C=CCCC2CF)cc1 + [H],478
C-H,N#Cc1c[c]c(C2C=CCCC2CF)cc1 + [H],475
C-H,N#Cc1ccc([C]2C=CCCC2CF)cc1 + [H],326
C-H,N#Cc1ccc(C2[C]=CCCC2CF)cc1 + [H],461
C-H,N#Cc1ccc(C2C=[C]CCC2CF)cc1 + [H],459
C-H,N#Cc1ccc(C2C=C[CH]CC2CF)cc1 + [H],351
C-H,N#Cc1ccc(C2C=CC[CH]C2CF)cc1 + [H],415
C-H,N#Cc1ccc(C2C=CCC[C]2CF)cc1 + [H],410
C-H,N#Cc1ccc(C2C=CCCC2[CH]F)cc1 + [H],419

### N#Cc1ccc(C2CCC=CC2CO)cc1

bond,radicals formed,bond dissociation enthalpy (kJ/mol)
C-C,[C]#N + OCC1C=CCCC1c1cc[c]cc1,562
C-C,N#Cc1cc[c]cc1 + OCC1[CH]CCC=C1,436
C-C,N#Cc1ccc(C2[CH]C=CCC2)cc1 + [CH2]O,301
C-O,[CH2]C1C=CCCC1c1ccc(C#N)cc1 + [OH],400
C-H,N#Cc1[c]cc(C2CCC=CC2CO)cc1 + [H],478
C-H,N#Cc1c[c]c(C2CCC=CC2CO)cc1 + [H],471
C-H,N#Cc1ccc([C]2CCC=CC2CO)cc1 + [H],370
C-H,N#Cc1ccc(C2[CH]CC=CC2CO)cc1 + [H],413
C-H,N#Cc1ccc(C2C[CH]C=CC2CO)cc1 + [H],357
C-H,N#Cc1ccc(C2CC[C]=CC2CO)cc1 + [H],458
C-H,N#Cc1ccc(C2CCC=[C]C2CO)cc1 + [H],457
C-H,N#Cc1ccc(C2CCC=C[C]2CO)cc1 + [H],352
C-H,N#Cc1ccc(C2CCC=CC2[CH]O)cc1 + [H],404
O-H,N#Cc1ccc(C2CCC=CC2C[O])cc1 + [H],443

### NC(=O)C1C=CCCC1

bond,radicals formed,bond dissociation enthalpy (kJ/mol)
C-N,[NH2] + O=[C]C1C=CCCC1,412
C-C,N[C]=O + [CH]1C=CCCC1,299
N-H,[NH]C(=O)C1C=CCCC1 + [H],473
C-H,NC(=O)[C]1C=CCCC1 + [H],334
C-H,NC(=O)C1[C]=CCCC1 + [H],456
C-H,NC(=O)C1C=[C]CCC1 + [H],456
C-H,NC(=O)C1C=C[CH]CC1 + [H],349
C-H,NC(=O)C1C=CC[CH]C1 + [H],413
C-H,NC(=O)C1[CH]CCC=C1 + [H],415

### NC(=O)C1CC=CCC1

bond,radicals formed,bond dissociation enthalpy (kJ/mol)
C-N,[NH2] + O=[C]C1CC=CCC1,412
C-C,N[C]=O + [CH]1CC=CCC1,361
N-H,[NH]C(=O)C1CC=CCC1 + [H],468
C-H,NC(=O)[C]1CC=CCC1 + [H],385
C-H,NC(=O)C1[CH]C=CCC1 + [H],349
C-H,NC(=O)C1C[C]=CCC1 + [H],458
C-H,NC(=O)C1CC=[C]CC1 + [H],459
C-H,NC(=O)C1C[CH]C=CC1 + [H],351
C-H,NC(=O)C1[CH]CC=CC1 + [H],414

### NC(=O)C1CCC=CC1Cc1ccccc1

bond,radicals formed,bond dissociation enthalpy (kJ/mol)
C-N,[NH2] + O=[C]C1CCC=CC1Cc1ccccc1,415
C-C,N[C]=O + [CH]1CCC=CC1Cc1ccccc1,365
C-C,NC(=O)C1[CH]C=CCC1 + [CH2]c1ccccc1,260
C-C,[CH2]C1C=CCCC1C(N)=O + [c]1ccccc1,436
N-H,[NH]C(=O)C1CCC=CC1Cc1ccccc1 + [H],465
C-H,NC(=O)[C]1CCC=CC1Cc1ccccc1 + [H],381
C-H,NC(=O)C1[CH]CC=CC1Cc1ccccc1 + [H],419
C-H,NC(=O)C1C[CH]C=CC1Cc1ccccc1 + [H],352
C-H,NC(=O)C1CC[C]=CC1Cc1ccccc1 + [H],458
C-H,NC(=O)C1CCC=[C]C1Cc1ccccc1 + [H],458
C-H,NC(=O)C1CCC=C[C]1Cc1ccccc1 + [H],343
C-H,NC(=O)C1CCC=CC1[CH]c1ccccc1 + [H],374
C-H,NC(=O)C1CCC=CC1Cc1[c]cccc1 + [H],469
C-H,NC(=O)C1CCC=CC1Cc1c[c]ccc1 + [H],470
C-H,NC(=O)C1CCC=CC1Cc1cc[c]cc1 + [H],472